**Calculated tautomeric equilibria (gas phase, 298.15 K, ±2 kJ/mol)**

tautomer A	tautomer B	ΔH (A to B) (kJ/mol)	ΔG (A to B) (kJ/mol)
CP(C)CC(=O)Cc1ccco1	CP(C)CC(O)=Cc1ccco1	18.4	21.9
CP(C)CC(=O)Cc1ccco1	CP(C)C=C(O)Cc1ccco1	33.6	34.4
CC(=O)NC1CCCC(Cl)O1	CC(O)=NC1CCCC(Cl)O1	48.0	48.2
CC(=O)NC1CCCC(Cl)O1	C=C(O)NC1CCCC(Cl)O1	103.0	104.2
CC(=O)NCC(=O)C=CCC(=O)O	C=C(O)NCC(=O)CC=CC(=O)O	108.4	114.2
CC(=O)NCC(=O)C=CCC(=O)O	C=C(O)NCC(O)=CC=CC(=O)O	128.9	136.1
CC(=O)NCC(=O)C=CCC(=O)O	CC(=O)NC=C(O)C=CCC(=O)O	17.8	24.6
CC(=O)NCC(=O)C=CCC(=O)O	CC(=O)NC=C(O)C=CC=C(O)O	101.8	106.7
CC(=O)ON=Cc1ccc(Cl)cc1	C=C(O)ON=Cc1ccc(Cl)cc1	94.2	98.5
CC(=O)c1ncnn1C	C=C(O)c1ncnn1C	44.6	49.5
C=CC(Br)OCC=CS	C=CC(Br)OCCC=S	6.8	3.4